## Electron affinities of radicals (calculated, isolated molecules, 298.15 K, ±0.6 kcal/mol)

radical                           anion                              electron affinity (kcal/mol)
N#C[C](OC(=O)c1nnon1)S(N)(=O)=O   N#C[C-](OC(=O)c1nnon1)S(N)(=O)=O   80.0
N#CC(OC(=O)c1nnon1)S([NH])(=O)=O  N#CC(OC(=O)c1nnon1)S([NH-])(=O)=O  102.9
NC(C(=O)OCC[O])[N+](=O)[O-]       NC(C(=O)OCC[O-])[N+](=O)[O-]       66.5